Effects of one substituent, computed (isolated molecules, 298.15 K, ±0.02 eV)

Bond dissociation enthalpy

| substituent | molecule | product | bond dissociation enthalpy (eV) |
| --- | --- | --- | --- |
| methylsulfonyl | CS(=O)(=O)CC(N)CBr | CS(=O)(=O)C[CH]N + [CH2]Br | 3.459 |
| nitro | NC(CBr)C[N+](=O)[O-] | N[CH]C[N+](=O)[O-] + [CH2]Br | 3.472 |
| tert-butyl | CC(C)(C)CC(N)CBr | CC(C)(C)C[CH]N + [CH2]Br | 3.548 |
| methylthio | CSCC(N)CBr | CSC[CH]N + [CH2]Br | 3.561 |
| trifluoromethyl | NC(CBr)CC(F)(F)F | N[CH]CC(F)(F)F + [CH2]Br | 3.565 |
| dimethylamino | CN(C)CC(N)CBr | CN(C)C[CH]N + [CH2]Br | 3.580 |
| acetamido | CC(=O)NCC(N)CBr | CC(=O)NC[CH]N + [CH2]Br | 3.582 |
| formyl | NC(CBr)CC=O | N[CH]CC=O + [CH2]Br | 3.601 |
| isopropyl | CC(C)CC(N)CBr | CC(C)C[CH]N + [CH2]Br | 3.617 |
| carboxy | NC(CBr)CC(=O)O | N[CH]CC(=O)O + [CH2]Br | 3.621 |
| benzyl | NC(CBr)CCc1ccccc1 | N[CH]CCc1ccccc1 + [CH2]Br | 3.622 |
| cyano | N#CCC(N)CBr | N#CC[CH]N + [CH2]Br | 3.627 |
| aminomethyl | NCCC(N)CBr | N[CH]CCN + [CH2]Br | 3.632 |
| methoxy | COCC(N)CBr | COC[CH]N + [CH2]Br | 3.634 |
| cyclopropyl | NC(CBr)CC1CC1 | N[CH]CC1CC1 + [CH2]Br | 3.636 |
| vinyl | C=CCC(N)CBr | C=CC[CH]N + [CH2]Br | 3.639 |
| H | CC(N)CBr | C[CH]N + [CH2]Br | 3.649 |
| phenyl | NC(CBr)Cc1ccccc1 | N[CH]Cc1ccccc1 + [CH2]Br | 3.651 |
| ethynyl | C#CCC(N)CBr | C#CC[CH]N + [CH2]Br | 3.653 |
| hydroxymethyl | NC(CBr)CCO | N[CH]CCO + [CH2]Br | 3.675 |

| substituent | molecule | product | bond dissociation enthalpy (eV) |
| --- | --- | --- | --- |
| methylthio | COC(CSC)(OC)c1ccccc1 | C[O] + CO[C](CSC)c1ccccc1 | 3.408 |
| isopropenyl | C=C(C)CC(OC)(OC)c1ccccc1 | C=C(C)C[C](OC)c1ccccc1 + C[O] | 3.423 |
| phenyl | COC(Cc1ccccc1)(OC)c1ccccc1 | C[O] + CO[C](Cc1ccccc1)c1ccccc1 | 3.463 |
| fluoromethyl | COC(CCF)(OC)c1ccccc1 | C[O] + CO[C](CCF)c1ccccc1 | 3.480 |
| H | COC(C)(OC)c1ccccc1 | C[O] + CO[C](C)c1ccccc1 | 3.483 |
| propargyl | C#CCCC(OC)(OC)c1ccccc1 | C#CCC[C](OC)c1ccccc1 + C[O] | 3.505 |

Proton affinity

| substituent | molecule | product | proton affinity (eV) |
| --- | --- | --- | --- |
| nitro | O=[N+]([O-])C1CN(F)CCO1 | O=[N+]([O-])C1CN(F)CC[OH+]1 | 7.682 |
| fluoro | FC1CN(F)CCO1 | FC1CN(F)CC[OH+]1 | 7.788 |
| bromo | FN1CCOC(Br)C1 | FN1CC[OH+]C(Br)C1 | 7.924 |
| H | FN1CCOCC1 | FN1CC[OH+]CC1 | 8.074 |
| mercapto | FN1CCOC(S)C1 | FN1CC[OH+]C(S)C1 | 8.125 |
| formyl | O=CC1CN(F)CCO1 | O=CC1CN(F)CC[OH+]1 | 8.161 |
| ethynyl | C#CC1CN(F)CCO1 | C#CC1CN(F)CC[OH+]1 | 8.164 |
| carboxy | O=C(O)C1CN(F)CCO1 | O=C(O)C1CN(F)CC[OH+]1 | 8.203 |
| hydroxy | OC1CN(F)CCO1 | OC1CN(F)CC[OH+]1 | 8.251 |
| methoxy | COC1CN(F)CCO1 | COC1CN(F)CC[OH+]1 | 8.273 |
| vinyl | C=CC1CN(F)CCO1 | C=CC1CN(F)CC[OH+]1 | 8.294 |
| methylthio | CSC1CN(F)CCO1 | CSC1CN(F)CC[OH+]1 | 8.350 |
| isopropyl | CC(C)C1CN(F)CCO1 | CC(C)C1CN(F)CC[OH+]1 | 8.350 |
| ethyl | CCC1CN(F)CCO1 | CCC1CN(F)CC[OH+]1 | 8.354 |
| phenyl | FN1CCOC(c2ccccc2)C1 | FN1CC[OH+]C(c2ccccc2)C1 | 8.412 |
| tert-butyl | CC(C)(C)C1CN(F)CCO1 | CC(C)(C)C1CN(F)CC[OH+]1 | 8.443 |
| cyclopropyl | FN1CCOC(C2CC2)C1 | FN1CC[OH+]C(C2CC2)C1 | 8.470 |
| methoxycarbonyl | COC(=O)C1CN(F)CCO1 | COC(=O)C1CN(F)CC[OH+]1 | 8.482 |
| acetoxy | CC(=O)OC1CN(F)CCO1 | CC(=O)OC1CN(F)CC[OH+]1 | 8.516 |
| benzyl | FN1CCOC(Cc2ccccc2)C1 | FN1CC[OH+]C(Cc2ccccc2)C1 | 8.694 |